One bond to hydrogen stretched or pressed, calculated positions (Å) and forces (eV/Å, ±0.009). Atoms in the order of the SMILES, hydrogens last

molecule                        bond     relaxed length (Å)  length (Å)  force on H, away from its neighbour (eV/Å)  energy above the relaxed shape (eV)
C/C(=C\[N+](=O)[O-])[C@@H]1CO1  C7–H14   1.085               1.303       -3.991                                      0.535
OCCCOC(=S)Cc1ccc(Cl)cc1         C14–H27  1.079               1.295       -4.219                                      0.554

C/C(=C\[N+](=O)[O-])[C@@H]1CO1

{"atoms": ["C", "C", "C", "N", "O", "O", "C", "C", "O", "H", "H", "H", "H", "H", "H", "H"],
 "positions": [[-0.802, 1.479, -0.321], [-0.303, 0.083, -0.096], [0.171, -0.774, -1.003], [0.304, -0.472, -2.41], [0.871, -1.32, -3.088], [-0.143, 0.583, -2.845], [-0.342, -0.376, 1.316], [0.892, -0.496, 2.103], [0.201, -1.65, 1.619], [-1.023, 1.95, 0.635], [-0.068, 2.077, -0.854], [-1.703, 1.475, -0.931], [0.512, -1.766, -0.76], [-1.442, -0.091, 1.953], [1.836, -0.297, 1.613], [0.857, -0.358, 3.175]],
 "forces": [[0.032, 0.031, -0.008], [-0.229, 0.099, 0.115], [0.023, -0.098, 0.02], [-0.001, 0.039, 0.004], [0.008, -0.025, -0.001], [-0.004, 0.004, -0.005], [-2.901, 0.511, 1.865], [-0.098, 0.083, 0.103], [-0.177, 0.187, -0.094], [0.0, -0.02, 0.003], [-0.002, -0.01, -0.003], [-0.009, -0.004, 0.0], [-0.009, 0.024, -0.01], [3.359, -0.831, -1.989], [0.004, 0.011, -0.006], [0.004, 0.001, 0.003]]}

OCCCOC(=S)Cc1ccc(Cl)cc1

{"atoms": ["O", "C", "C", "C", "O", "C", "S", "C", "C", "C", "C", "C", "Cl", "C", "C", "H", "H", "H", "H", "H", "H", "H", "H", "H", "H", "H", "H", "H"],
 "positions": [[-0.141, -1.548, 2.69], [-0.454, -0.259, 2.175], [0.723, 0.65, 2.451], [2.019, 0.138, 1.853], [1.864, -0.127, 0.443], [1.933, 0.871, -0.427], [2.314, 2.426, -0.104], [1.546, 0.362, -1.794], [0.07, 0.043, -1.798], [-0.865, 1.075, -1.859], [-2.226, 0.809, -1.788], [-2.651, -0.506, -1.653], [-4.347, -0.849, -1.562], [-1.74, -1.552, -1.595], [-0.381, -1.268, -1.664], [-0.839, -2.153, 2.437], [-0.644, -0.312, 1.099], [-1.346, 0.144, 2.661], [0.873, 0.734, 3.529], [0.505, 1.646, 2.068], [2.827, 0.852, 1.99], [2.282, -0.828, 2.269], [2.12, -0.54, -2.004], [1.788, 1.123, -2.53], [-0.524, 2.098, -1.951], [-2.953, 1.608, -1.832], [-2.162, -2.77, -1.476], [0.336, -2.075, -1.606]],
 "forces": [[0.035, 0.027, 0.017], [-0.026, -0.002, -0.024], [0.023, -0.031, -0.014], [-0.028, -0.004, -0.019], [0.009, 0.007, 0.003], [0.006, 0.006, 0.029], [-0.001, -0.008, -0.005], [-0.03, -0.019, -0.005], [-0.023, 0.036, 0.002], [0.015, 0.023, -0.003], [0.031, 0.011, 0.008], [-0.193, -0.232, 0.015], [0.021, 0.026, 0.003], [-1.206, -3.577, 0.349], [-0.001, -0.208, 0.019], [-0.03, -0.018, -0.01], [0.004, -0.002, 0.021], [0.013, -0.002, -0.013], [0.002, 0.006, 0.021], [-0.002, 0.015, -0.006], [0.012, 0.009, 0.004], [-0.005, -0.008, 0.009], [0.012, -0.005, -0.003], [-0.009, 0.006, -0.009], [-0.002, -0.002, 0.001], [0.009, -0.031, -0.005], [1.354, 3.977, -0.387], [0.012, 0.0, 0.003]]}